A distorted molecule, calculated forces (eV/Å, ±0.009) and positions (Å). Atoms in the order of the SMILES, hydrogens last

**CP(C)/C=C\N=[N+]=[N-]**

Energy above the relaxed shape: 0.996 eV

atom Fx Fy Fz x y z
C1 0.011 0.027 -0.011 -0.339 -1.465 0.868
P2 -0.025 -0.050 -0.029 -1.099 -0.340 -0.373
C3 0.001 0.026 -0.005 -0.932 -1.391 -1.871
C4 0.046 0.045 0.053 0.286 0.788 -0.696
C5 -0.281 -0.681 -0.903 0.795 1.649 0.192
N6 -3.524 -6.105 -5.979 0.297 1.693 1.514
N7 6.304 11.447 11.885 0.780 2.464 2.174
N8 -2.496 -4.732 -5.176 1.215 3.266 3.024
H9 -0.004 -0.019 0.015 -0.194 -0.922 1.799
H10 -0.004 -0.002 0.005 0.619 -1.858 0.525
H11 0.005 0.009 -0.003 -1.024 -2.292 1.053
H12 -0.008 -0.008 0.002 0.080 -1.780 -1.990
H13 0.004 0.002 0.000 -1.628 -2.225 -1.798
H14 -0.003 -0.012 0.007 -1.198 -0.810 -2.754
H15 -0.003 0.009 -0.022 0.705 0.817 -1.695
H16 -0.022 0.044 0.160 1.597 2.334 -0.053